Calculated heats of reaction (gas phase, 298.15 K, ±2 kJ/mol)

reaction: heat of reaction (kJ/mol); Gibbs energy of reaction (kJ/mol)
O=C=CCBr + N (ammonia) = NCC=C=O + Br (hydrogen bromide): 18.7; 21.3
O=C=CCC(F)F + ClCl (chlorine) = O=C=CCC(F)(F)Cl + Cl (hydrogen chloride): -125.2; -120.9
O=C=CCC1CC1 + ClCl (chlorine) = O=C=CC(Cl)C1CC1 + Cl (hydrogen chloride): -128.8; -125.8